Calculated bonds broken and formed (isolated molecules, 298.15 K, bond dissociation enthalpies in kcal/mol, ±0.5 kcal/mol)

OCCn1ncnn1 + O -> OO + CCn1ncnn1: ΔH 61.8 kcal/mol
  broken: O-C in OCCn1ncnn1 96.7, O-H in O 118.6
  formed: O-O in OO 50.1, C-H in CCn1ncnn1 103.4